**Calculated acidities of CC(=O)Nc1ccc2cc(NC(C)=O)oc2c1 (gas phase, 298.15 K, ±3 kJ/mol)**

ion formed: atom; deprotonation enthalpy (kJ/mol)
- CC(=O)[N-]c1cc2ccc(NC(C)=O)cc2o1: N; 1396.4
- CC(=O)[N-]c1ccc2cc(NC(C)=O)oc2c1: N; 1448.2
- [CH2-]C(=O)Nc1cc2ccc(NC(C)=O)cc2o1: C; 1511.7
- [CH2-]C(=O)Nc1ccc2cc(NC(C)=O)oc2c1: C; 1530.8